# Computed addition of hydrogen cyanide to the carbonyl group with C#N by substituent (isolated molecules, 298.15 K, ±0.8 kcal/mol)

{"substituent": "4-chlorophenyl", "molecule": "O=CC(Br)Cc1ccc(Cl)cc1", "product": "N#CC(O)C(Br)Cc1ccc(Cl)cc1", "reaction_enthalpy_kcal_per_mol": -15.4}
{"substituent": "4-(trifluoromethyl)phenyl", "molecule": "O=CC(Br)Cc1ccc(C(F)(F)F)cc1", "product": "N#CC(O)C(Br)Cc1ccc(C(F)(F)F)cc1", "reaction_enthalpy_kcal_per_mol": -15.2}
{"substituent": "silyl", "molecule": "O=CC(Br)C[SiH3]", "product": "N#CC(O)C(Br)C[SiH3]", "reaction_enthalpy_kcal_per_mol": -14.6}
{"substituent": "H", "molecule": "CC(Br)C=O", "product": "CC(Br)C(O)C#N", "reaction_enthalpy_kcal_per_mol": -14.6}
{"substituent": "tert-butyl", "molecule": "CC(C)(C)CC(Br)C=O", "product": "CC(C)(C)CC(Br)C(O)C#N", "reaction_enthalpy_kcal_per_mol": -14.1}
{"substituent": "carboxymethyl", "molecule": "O=CC(Br)CCC(=O)O", "product": "N#CC(O)C(Br)CCC(=O)O", "reaction_enthalpy_kcal_per_mol": -12.4}